Enthalpies of isomers (computed, gas phase, 298.15 K)

C4H8O3 (±0.007 eV):

| isomer | enthalpy above the lowest of these (eV) |
| --- | --- |
| COC[C@@H]1O[C@@H]1O | 0.000 |
| COC[C@@H]1O[C@H]1O | 0.101 |

C15H24N4 (±0.04 eV):

| isomer | enthalpy above the lowest of these (eV) |
| --- | --- |
| c1ncc(CC[C@@H]2CC[C@H]3CCCCN[C@@H]3C2)nn1 | 0.000 |
| CN(C/N=N/c1ccccc1)[C@@H]1CCCCCNC1 | 1.200 |

C9H17F3N2O4S2 (±0.013 eV):

| isomer | enthalpy above the lowest of these (eV) |
| --- | --- |
| CC(C)[C@@H](NO)[C@@H]1CC[C@](OC(F)(F)F)(S(N)(=O)=O)S1 | 0.182 |
| CC(C)[C@@H](NO)[C@H]1CC[C@@](OC(F)(F)F)(S(N)(=O)=O)S1 | 0.000 |
| CC(C)[C@@H](NO)[C@@H]1CC[C@@](OC(F)(F)F)(S(N)(=O)=O)S1 | 0.173 |
| CC(C)[C@@H](NO)[C@H]1CC[C@](OC(F)(F)F)(S(N)(=O)=O)S1 | 0.176 |

C11H11FN2O2S (±0.03 eV):

| isomer | enthalpy above the lowest of these (eV) |
| --- | --- |
| CC(=O)c1c(SC2CC2)ncc(F)c1/C=N/O | 0.978 |
| COc1ccc(COc2nnsc2CF)cc1 | 0.000 |
| C#CC1(C(=O)Oc2snc(N(C)C)c2F)CC1 | 1.453 |

C11H10ClNO4 (±0.012 eV):

| isomer | enthalpy above the lowest of these (eV) |
| --- | --- |
| O=C1OC[C@@H](c2ccc([N+](=O)[O-])cc2)[C@H]1CCl | 0.000 |
| O=C1OC[C@@H](c2ccc([N+](=O)[O-])cc2)[C@@H]1CCl | 0.009 |

C7H11OPS (±0.02 eV):

| isomer | enthalpy above the lowest of these (eV) |
| --- | --- |
| COC[P@@H]Cc1cccs1 | 2.454 |
| CP(C)(=O)Cc1cccs1 | 0.000 |
| C#CCOC(=S)CP(C)C | 3.571 |
| COCC[P@@H]c1cccs1 | 2.329 |

C3H2ClF3O (±0.008 eV):

| isomer | enthalpy above the lowest of these (eV) |
| --- | --- |
| FC(F)(F)O/C=C\Cl | 0.000 |
| FC(F)(F)O/C=C/Cl | 0.044 |

C5H9NOS (±0.008 eV):

| isomer | enthalpy above the lowest of these (eV) |
| --- | --- |
| NC/C=C\C(=O)CS | 0.082 |
| NC/C=C/C(=O)CS | 0.000 |